Conformers, computed (isolated molecules, atoms numbered as in the SMILES, hydrogens last, machine-learned potential, ±0.1 kcal/mol)

**CC(=O)N[C@@H]1NC(=O)[C@H]1CCl**

conformer,shape,relative energy (kcal/mol)
1,C1-C2-N4-C5 -177°; C2-N4-C5-N6 -66°; C7-C9-C10-Cl11 170°,0.00
2,C1-C2-N4-C5 -178°; C2-N4-C5-N6 -67°; C7-C9-C10-Cl11 170°,0.15
3,C1-C2-N4-C5 -175°; C2-N4-C5-N6 168°; C7-C9-C10-Cl11 49°,0.71
4,C1-C2-N4-C5 176°; C2-N4-C5-N6 60°; C7-C9-C10-Cl11 167°,2.50
5,C1-C2-N4-C5 -178°; C2-N4-C5-N6 60°; C7-C9-C10-Cl11 54°,2.71

**CS[C@@H](C=O)CF**

conformer,shape,relative energy (kcal/mol)
1,C1-S2-C3-C4 72°; S2-C3-C4-O5 -99°; S2-C3-C6-F7 -177°,0.00
2,C1-S2-C3-C4 -67°; S2-C3-C4-O5 108°; S2-C3-C6-F7 61°,0.43
3,C1-S2-C3-C4 73°; S2-C3-C4-O5 -102°; S2-C3-C6-F7 -59°,1.12
4,C1-S2-C3-C4 150°; S2-C3-C4-O5 121°; S2-C3-C6-F7 64°,1.38
5,C1-S2-C3-C4 -57°; S2-C3-C4-O5 134°; S2-C3-C6-F7 -57°,1.38

**CN(C)C(=O)CC(=O)[C@@H]1CO1**

conformer,shape,relative energy (kcal/mol)
1,C1-N2-C4-O5 1°; N2-C4-C6-C7 -89°; C4-C6-C7-O8 79°; C6-C7-C9-C10 39°,0.00
2,C1-N2-C4-O5 176°; N2-C4-C6-C7 163°; C4-C6-C7-O8 114°; C6-C7-C9-C10 75°,1.58
3,C1-N2-C4-O5 8°; N2-C4-C6-C7 143°; C4-C6-C7-O8 124°; C6-C7-C9-C10 73°,1.63
4,C1-N2-C4-O5 -175°; N2-C4-C6-C7 -180°; C4-C6-C7-O8 101°; C6-C7-C9-C10 67°,1.66
5,C1-N2-C4-O5 -2°; N2-C4-C6-C7 -180°; C4-C6-C7-O8 -115°; C6-C7-C9-C10 149°,4.01

**O=Cc1cccnc1[N+](=O)[O-]**

conformer,shape,relative energy (kcal/mol)
1,O1-C2-C3-C4 -8°; N7-C8-N9-O10 132°,0.00
2,O1-C2-C3-C4 180°; N7-C8-N9-O10 89°,2.31

**CCO[C@@H]1N[C@@]2(Cl)[C@@H]1O[C@H](C(=O)n1nnc(C#N)n1)N2C(=O)OC**

conformer,shape,relative energy (kcal/mol)
1,C1-C2-O3-C4 -173°; C2-O3-C4-N5 -174°; O9-C10-C11-O12 -106°; C10-C11-N13-N14 -172°; C10-N20-C21-O22 160°,0.00
2,C1-C2-O3-C4 -179°; C2-O3-C4-N5 -173°; O9-C10-C11-O12 118°; C10-C11-N13-N14 -168°; C10-N20-C21-O22 156°,0.61
3,C1-C2-O3-C4 -71°; C2-O3-C4-N5 -157°; O9-C10-C11-O12 -105°; C10-C11-N13-N14 8°; C10-N20-C21-O22 160°,0.64
4,C1-C2-O3-C4 86°; C2-O3-C4-N5 -174°; O9-C10-C11-O12 -104°; C10-C11-N13-N14 -173°; C10-N20-C21-O22 -14°,1.51

**CCO[C@@H]1N[C@@]2(Cl)[C@H]1O[C@H](C(=O)n1nnc(C#N)n1)N2C(=O)OC**

conformer,shape,relative energy (kcal/mol)
1,C1-C2-O3-C4 -176°; C2-O3-C4-N5 -78°; O9-C10-C11-O12 -100°; C10-C11-N13-N14 9°; C10-N20-C21-O22 15°,0.00
2,C1-C2-O3-C4 95°; C2-O3-C4-N5 59°; O9-C10-C11-O12 -100°; C10-C11-N13-N14 8°; C10-N20-C21-O22 15°,0.41
3,C1-C2-O3-C4 -177°; C2-O3-C4-N5 -79°; O9-C10-C11-O12 -109°; C10-C11-N13-N14 12°; C10-N20-C21-O22 -161°,0.64
4,C1-C2-O3-C4 -70°; C2-O3-C4-N5 -168°; O9-C10-C11-O12 -99°; C10-C11-N13-N14 7°; C10-N20-C21-O22 15°,0.70
5,C1-C2-O3-C4 -81°; C2-O3-C4-N5 -85°; O9-C10-C11-O12 -110°; C10-C11-N13-N14 13°; C10-N20-C21-O22 -161°,1.93